Heats of reaction, computed (isolated molecules, 298.15 K, ±0.8 kcal/mol)

{"reaction": "O=[N+]([O-])C1COC(c2ccccc2)C1 + O[N+](=O)[O-] -> O=[N+]([O-])c1cccc(C2CC([N+](=O)[O-])CO2)c1 + O", "type": "nitration of the aromatic ring with nitric acid", "heat_of_reaction_kcal_per_mol": -30.2}
{"reaction": "O=[N+]([O-])NC1CC(S)CO1 + ClCl -> O=[N+]([O-])NC1CC(S)(Cl)CO1 + Cl", "type": "chlorination of a saturated carbon", "heat_of_reaction_kcal_per_mol": -28.2}